Computed reaction energies (isolated molecules, 298.15 K, machine-learned potential, ±3 kJ/mol)

{"reaction": "N#CC1CC1c1ccccc1 + nitric acid, O[N+](=O)[O-] → N#CC1CC1c1ccccc1[N+](=O)[O-] + water, O", "type": "nitration of the aromatic ring with nitric acid", "heat_of_reaction_kj_per_mol": -116, "gibbs_energy_of_reaction_kj_per_mol": -108, "log10_k": 18.9}
{"reaction": "N#CC1CC1c1ccccc1 + chlorine, ClCl → N#CC1CC1c1cccc(Cl)c1 + hydrogen chloride, Cl", "type": "chlorination of the aromatic ring", "heat_of_reaction_kj_per_mol": -122, "gibbs_energy_of_reaction_kj_per_mol": -120, "log10_k": 21.0}
{"reaction": "N#CC1CC1c1ccccc1 + water, O → NC(=O)C1CC1c1ccccc1", "type": "addition of water to the C≡N bond", "heat_of_reaction_kj_per_mol": -82, "gibbs_energy_of_reaction_kj_per_mol": -37, "log10_k": 6.4}
{"reaction": "N#CC1CC1c1ccccc1 + nitric acid, O[N+](=O)[O-] → N#CC1CC1c1cccc([N+](=O)[O-])c1 + water, O", "type": "nitration of the aromatic ring with nitric acid", "heat_of_reaction_kj_per_mol": -125, "gibbs_energy_of_reaction_kj_per_mol": -119, "log10_k": 20.8}
{"reaction": "CCN1CCOC(N)C1 + chlorine, ClCl → CCN1CCOC(N)C1Cl + hydrogen chloride, Cl", "type": "chlorination of a saturated carbon", "heat_of_reaction_kj_per_mol": -147, "gibbs_energy_of_reaction_kj_per_mol": -144, "log10_k": 25.2}
{"reaction": "CCN1CCOC(N)C1 + chlorine, ClCl → CC(Cl)N1CCOC(N)C1 + hydrogen chloride, Cl", "type": "chlorination of a saturated carbon", "heat_of_reaction_kj_per_mol": -146, "gibbs_energy_of_reaction_kj_per_mol": -142, "log10_k": 24.8}
{"reaction": "CCN1CCOC(N)C1 + methane, C → ethane, CC + CN1CCOC(N)C1", "type": "exchange of groups with methane", "heat_of_reaction_kj_per_mol": 15, "gibbs_energy_of_reaction_kj_per_mol": 12, "log10_k": -2.1}
{"reaction": "NCC(CF)c1ccc(N)cc1 + chlorine, ClCl → NCC(CF)c1ccc(N)c(Cl)c1 + hydrogen chloride, Cl", "type": "chlorination of the aromatic ring", "heat_of_reaction_kj_per_mol": -127, "gibbs_energy_of_reaction_kj_per_mol": -124, "log10_k": 21.7}
{"reaction": "NCC(CF)c1ccc(N)cc1 + chlorine, ClCl → Nc1ccc(C(CF)C(N)Cl)cc1 + hydrogen chloride, Cl", "type": "chlorination of a saturated carbon", "heat_of_reaction_kj_per_mol": -145, "gibbs_energy_of_reaction_kj_per_mol": -140, "log10_k": 24.6}
{"reaction": "NCC(CF)c1ccc(N)cc1 + chlorine, ClCl → NCC(Cl)(CF)c1ccc(N)cc1 + hydrogen chloride, Cl", "type": "chlorination of a saturated carbon", "heat_of_reaction_kj_per_mol": -126, "gibbs_energy_of_reaction_kj_per_mol": -120, "log10_k": 21.1}
{"reaction": "NCC(CF)c1ccc(N)cc1 + chlorine, ClCl → NCC(CF)c1ccc(N)cc1Cl + hydrogen chloride, Cl", "type": "chlorination of the aromatic ring", "heat_of_reaction_kj_per_mol": -122, "gibbs_energy_of_reaction_kj_per_mol": -118, "log10_k": 20.8}
{"reaction": "O=[N+]([O-])Oc1ccc(CO)cc1 + methane, C → methanol, CO + Cc1ccc(O[N+](=O)[O-])cc1", "type": "exchange of groups with methane", "heat_of_reaction_kj_per_mol": 18, "gibbs_energy_of_reaction_kj_per_mol": 8, "log10_k": -1.4}
{"reaction": "O=[N+]([O-])Oc1ccc(CO)cc1 + chlorine, ClCl → O=[N+]([O-])Oc1ccc(CO)c(Cl)c1 + hydrogen chloride, Cl", "type": "chlorination of the aromatic ring", "heat_of_reaction_kj_per_mol": -121, "gibbs_energy_of_reaction_kj_per_mol": -118, "log10_k": 20.6}
{"reaction": "O=[N+]([O-])Oc1ccc(CO)cc1 + nitric acid, O[N+](=O)[O-] → O=[N+]([O-])Oc1ccc(CO)cc1[N+](=O)[O-] + water, O", "type": "nitration of the aromatic ring with nitric acid", "heat_of_reaction_kj_per_mol": -104, "gibbs_energy_of_reaction_kj_per_mol": -95, "log10_k": 16.7}
{"reaction": "O=[N+]([O-])Oc1ccc(CO)cc1 + water, O → OCc1ccc(O)cc1 + nitric acid, O[N+](=O)[O-]", "type": "hydrolysis of the nitrate", "heat_of_reaction_kj_per_mol": -1, "gibbs_energy_of_reaction_kj_per_mol": -5, "log10_k": 0.9}